Vibrations, calculated (isolated molecules, harmonic):

O/N=C/Cc1cccs1, C6H7NOS:

Harmonic vibrations (cm^-1): 30, 58, 135, 246, 253, 338, 345, 403, 480, 564, 590, 632, 685, 711, 764, 840, 869, 884, 914, 955, 1001, 1060, 1090, 1105, 1178, 1225, 1275, 1284, 1324, 1397, 1441, 1473, 1484, 1581, 1704, 3048, 3100, 3126, 3206, 3225, 3255, 3846
Zero-point energy: 318 kJ/mol
Entropy at 298.15 K (vibrations below 60 cm^-1 counted as 60): 390.0 J/(mol K)
Rotational constants (GHz): 3.619, 0.730, 0.647

O/N=C\Cc1ccncc1, C7H8N2O:

Harmonic vibrations (cm^-1): 23, 52, 124, 226, 262, 375, 384, 412, 484, 500, 628, 661, 678, 754, 808, 835, 889, 903, 919, 934, 981, 1005, 1008, 1071, 1094, 1110, 1215, 1231, 1245, 1268, 1321, 1340, 1376, 1390, 1447, 1484, 1532, 1611, 1646, 1710, 3066, 3123, 3170, 3174, 3180, 3190, 3198, 3844
Zero-point energy: 376 kJ/mol
Entropy at 298.15 K (vibrations below 60 cm^-1 counted as 60): 389.7 J/(mol K)
Rotational constants (GHz): 3.362, 0.784, 0.680

C#CC(=O)CC(=C)C, C7H8O:

Harmonic vibrations (cm^-1): 27, 61, 132, 165, 191, 237, 350, 410, 453, 478, 594, 654, 686, 699, 703, 809, 858, 921, 951, 994, 1038, 1075, 1129, 1242, 1298, 1320, 1421, 1453, 1474, 1490, 1502, 1704, 1738, 2152, 3034, 3060, 3096, 3125, 3134, 3146, 3236, 3457
Zero-point energy: 333 kJ/mol
Entropy at 298.15 K (vibrations below 60 cm^-1 counted as 60): 390.0 J/(mol K)
Rotational constants (GHz): 2.921, 1.580, 1.191

C#CC(=O)CC(N)=O, C5H5NO2:

Harmonic vibrations (cm^-1): 25, 48, 126, 218, 270, 363, 413, 436, 482, 583, 608, 622, 661, 710, 721, 875, 886, 950, 1100, 1149, 1217, 1360, 1394, 1429, 1619, 1735, 1769, 2155, 3047, 3116, 3455, 3559, 3711
Zero-point energy: 244 kJ/mol
Entropy at 298.15 K (vibrations below 60 cm^-1 counted as 60): 378.5 J/(mol K)
Rotational constants (GHz): 4.937, 1.181, 0.965

C#CC(=O)CCC, C6H8O:

Harmonic vibrations (cm^-1): 65, 94, 114, 220, 231, 249, 344, 466, 560, 599, 654, 700, 749, 839, 882, 922, 1067, 1090, 1115, 1160, 1255, 1330, 1330, 1413, 1422, 1458, 1499, 1510, 1516, 1742, 2151, 3025, 3036, 3059, 3060, 3092, 3115, 3121, 3458
Zero-point energy: 321 kJ/mol
Entropy at 298.15 K (vibrations below 60 cm^-1 counted as 60): 371.9 J/(mol K)
Rotational constants (GHz): 6.521, 1.314, 1.116

C#CC(=O)CN(C)C, C6H9NO:

Harmonic vibrations (cm^-1): 48, 124, 124, 204, 219, 225, 238, 332, 381, 412, 516, 554, 596, 658, 699, 833, 860, 971, 1065, 1079, 1123, 1129, 1192, 1192, 1338, 1364, 1384, 1440, 1443, 1475, 1488, 1498, 1522, 1535, 1747, 2147, 3002, 3005, 3018, 3062, 3078, 3080, 3112, 3114, 3456
Zero-point energy: 365 kJ/mol
Entropy at 298.15 K (vibrations below 60 cm^-1 counted as 60): 390.0 J/(mol K)
Rotational constants (GHz): 4.528, 1.145, 1.124